Enthalpies of isomers of C10H17BO5 (computed, isolated molecules, 298.15 K, ±0.3 kcal/mol)

isomer: enthalpy above the lowest of these (kcal/mol)
CC(=O)OB(O)[C@@H]1CC[C@@](C)(C(=O)O)CC1: 1.8
CC(=O)OB(O)[C@@H]1CC[C@](C)(C(=O)O)CC1: 0.0